# Geometry (calculated, isolated molecules, Å, at the energy minimum)

22
C8H10F2O2
C -0.5306 -0.9416 -0.1016
C -0.0240 1.0598 1.3984
C -0.4240 -0.3624 1.1119
O 0.0254 0.8906 -1.5263
H 0.0796 0.4216 -3.9880
H -1.4588 -1.2882 -2.8240
H -0.8362 -1.9788 -0.1281
C 0.8434 1.1514 2.6192
C -0.3954 -1.1890 -2.5959
C 0.3073 -0.6228 -3.7979
H -0.5879 1.9855 3.9222
C -0.2588 -0.2880 -1.3785
H 1.8609 0.7906 2.5210
H 1.0765 1.6529 4.6547
H -0.5061 -0.6112 2.9842
O -0.7357 -1.1094 2.1894
H 0.4628 1.4691 0.5185
F -0.0219 -1.3492 -4.9023
H -0.0074 -2.1872 -2.3954
C 0.4210 1.6128 3.7972
H -0.9424 1.6317 1.5581
F 1.6521 -0.7382 -3.6368
SMILES: C=CC/C(O)=C\C(=O)CC(F)F